Bond dissociation enthalpies (computed, isolated molecules, 298.15 K, ±2 kJ/mol)

**CSC(N)C(=O)NCc1ccccc1**

| bond | radicals formed | bond dissociation enthalpy (kJ/mol) |
| --- | --- | --- |
| C-S | [CH3] (methyl radical) + NC([S])C(=O)NCc1ccccc1 | 321 |
| C-S | C[S] + N[CH]C(=O)NCc1ccccc1 | 261 |
| C-N | CS[CH]C(=O)NCc1ccccc1 + [NH2] (amino radical) | 325 |
| C-C | CS[CH]N + O=[C]NCc1ccccc1 | 338 |
| C-N | CSC(N)[C]=O + [NH]Cc1ccccc1 | 421 |
| C-N | CSC(N)C([NH])=O + [CH2]c1ccccc1 (benzyl radical) | 357 |
| C-C | [CH2]NC(=O)C(N)SC + [c]1ccccc1 (phenyl radical) | 408 |
| C-H | [CH2]SC(N)C(=O)NCc1ccccc1 + [H] (hydrogen atom) | 402 |
| C-H | CS[C](N)C(=O)NCc1ccccc1 + [H] (hydrogen atom) | 335 |
| N-H | CSC([NH])C(=O)NCc1ccccc1 + [H] (hydrogen atom) | 425 |
| N-H | CSC(N)C(=O)[N]Cc1ccccc1 + [H] (hydrogen atom) | 452 |
| C-H | CSC(N)C(=O)N[CH]c1ccccc1 + [H] (hydrogen atom) | 350 |
| C-H | CSC(N)C(=O)NCc1[c]cccc1 + [H] (hydrogen atom) | 471 |
| C-H | CSC(N)C(=O)NCc1c[c]ccc1 + [H] (hydrogen atom) | 471 |
| C-H | CSC(N)C(=O)NCc1cc[c]cc1 + [H] (hydrogen atom) | 472 |

**CSCNC(=O)C(C)N**

| bond | radicals formed | bond dissociation enthalpy (kJ/mol) |
| --- | --- | --- |
| C-S | [CH3] (methyl radical) + CC(N)C(=O)NC[S] | 314 |
| C-S | C[S] + [CH2]NC(=O)C(C)N | 281 |
| C-N | [CH2]SC + CC(N)C([NH])=O | 383 |
| C-N | CSC[NH] + CC(N)[C]=O | 412 |
| C-C | CSCN[C]=O + C[CH]N | 348 |
| C-C | CSCNC(=O)[CH]N + [CH3] (methyl radical) | 309 |
| C-N | C[CH]C(=O)NCSC + [NH2] (amino radical) | 344 |
| C-H | [CH2]SCNC(=O)C(C)N + [H] (hydrogen atom) | 394 |
| C-H | CS[CH]NC(=O)C(C)N + [H] (hydrogen atom) | 383 |
| N-H | CSC[N]C(=O)C(C)N + [H] (hydrogen atom) | 457 |
| C-H | CSCNC(=O)[C](C)N + [H] (hydrogen atom) | 356 |
| C-H | [CH2]C(N)C(=O)NCSC + [H] (hydrogen atom) | 428 |
| N-H | CSCNC(=O)C(C)[NH] + [H] (hydrogen atom) | 421 |

**CSCNC(=O)C(N)Br**

| bond | radicals formed | bond dissociation enthalpy (kJ/mol) |
| --- | --- | --- |
| C-S | [CH3] (methyl radical) + NC(Br)C(=O)NC[S] | 319 |
| C-S | C[S] + [CH2]NC(=O)C(N)Br | 286 |
| C-N | [CH2]SC + [NH]C(=O)C(N)Br | 381 |
| C-N | CSC[NH] + NC(Br)[C]=O | 423 |
| C-C | CSCN[C]=O + N[CH]Br | 358 |
| C-N | CSCNC(=O)[CH]Br + [NH2] (amino radical) | 360 |
| C-Br | CSCNC(=O)[CH]N + [Br] (bromine atom) | 236 |
| C-H | [CH2]SCNC(=O)C(N)Br + [H] (hydrogen atom) | 399 |
| C-H | CS[CH]NC(=O)C(N)Br + [H] (hydrogen atom) | 396 |
| N-H | CSC[N]C(=O)C(N)Br + [H] (hydrogen atom) | 449 |
| C-H | CSCNC(=O)[C](N)Br + [H] (hydrogen atom) | 363 |
| N-H | CSCNC(=O)C([NH])Br + [H] (hydrogen atom) | 436 |